Conformers (calculated, gas phase, atoms numbered as in the SMILES, hydrogens last, from a machine-learned potential, ±0.1 kcal/mol)

C=CN(C)CCC(=O)O

conformer: shape | energy above the lowest (kcal/mol)
- 1: C1-C2-N3-C4 6°; C2-N3-C5-C6 -73°; N3-C5-C6-C7 -81°; C5-C6-C7-O8 -28°; C6-C7-O9-H20 177° | 0.00
- 2: C1-C2-N3-C4 -6°; C2-N3-C5-C6 78°; N3-C5-C6-C7 -74°; C5-C6-C7-O8 -37°; C6-C7-O9-H20 179° | 0.00
- 3: C1-C2-N3-C4 -7°; C2-N3-C5-C6 76°; N3-C5-C6-C7 -180°; C5-C6-C7-O8 -1°; C6-C7-O9-H20 180° | 0.03
- 4: C1-C2-N3-C4 -7°; C2-N3-C5-C6 75°; N3-C5-C6-C7 -177°; C5-C6-C7-O8 94°; C6-C7-O9-H20 177° | 0.57
- 5: C1-C2-N3-C4 156°; C2-N3-C5-C6 73°; N3-C5-C6-C7 -178°; C5-C6-C7-O8 0°; C6-C7-O9-H20 180° | 0.75

OB(O)[C@@]1(Br)CC[C@@H]([C@@H](O)c2cnns2)N1

- 1: H17-O1-B2-O3 -171°; O1-B2-O3-H18 0°; O1-B2-C4-Br5 -35°; C7-C8-C9-O10 -69°; C8-C9-O10-H25 -59° | 0.00
- 2: H17-O1-B2-O3 -6°; O1-B2-O3-H18 5°; O1-B2-C4-Br5 -90°; C7-C8-C9-O10 -67°; C8-C9-O10-H25 -60° | 2.22
- 3: H17-O1-B2-O3 7°; O1-B2-O3-H18 -8°; O1-B2-C4-Br5 94°; C7-C8-C9-O10 -69°; C8-C9-O10-H25 -173° | 2.54
- 4: H17-O1-B2-O3 11°; O1-B2-O3-H18 -11°; O1-B2-C4-Br5 94°; C7-C8-C9-O10 51°; C8-C9-O10-H25 -179° | 2.93
- 5: H17-O1-B2-O3 8°; O1-B2-O3-H18 -8°; O1-B2-C4-Br5 93°; C7-C8-C9-O10 175°; C8-C9-O10-H25 -177° | 2.98

COC(=O)CC(=O)CO

- 1: C1-O2-C3-O4 0°; O2-C3-C5-C6 -130°; C3-C5-C6-O7 109°; C5-C6-C8-O9 -9°; C6-C8-O9-H17 68°; hydrogen bond O9-H···O4 1.97 Å | 0.00
- 2: C1-O2-C3-O4 0°; O2-C3-C5-C6 -122°; C3-C5-C6-O7 96°; C5-C6-C8-O9 177°; C6-C8-O9-H17 3°; hydrogen bond O9-H···O7 2.05 Å | 0.76
- 3: C1-O2-C3-O4 3°; O2-C3-C5-C6 91°; C3-C5-C6-O7 -17°; C5-C6-C8-O9 175°; C6-C8-O9-H17 5°; hydrogen bond O9-H···O7 2.05 Å | 0.97
- 4: C1-O2-C3-O4 0°; O2-C3-C5-C6 82°; C3-C5-C6-O7 -148°; C5-C6-C8-O9 175°; C6-C8-O9-H17 3°; hydrogen bond O9-H···O7 2.04 Å | 1.04
- 5: C1-O2-C3-O4 0°; O2-C3-C5-C6 109°; C3-C5-C6-O7 -132°; C5-C6-C8-O9 176°; C6-C8-O9-H17 0°; hydrogen bond O9-H···O7 2.02 Å | 1.07